Tautomeric equilibria, calculated (gas phase, 298.15 K, machine-learned potential, ±2 kJ/mol):

tautomer A: tautomer B | ΔH (A to B) (kJ/mol) | ΔG (A to B) (kJ/mol)
O=C(O)CCC(C=CO)B(O)O: O=CCC(CCC(=O)O)B(O)O | -25.5 | -29.4
O=CCC(CC=C(O)O)B(O)O: O=CCC(CCC(=O)O)B(O)O | -104.9 | -104.0
OC=CC(CC=C(O)O)B(O)O: O=CCC(CCC(=O)O)B(O)O | -141.0 | -138.9